## Proton affinities of C=COC([SiH3])C=C, calculated (isolated molecules, 298.15 K, ±0.019 eV)

ion formed,atom,proton affinity (eV)
C=C[OH+]C([SiH3])C=C,O,8.182